Bond lengths and angles, computed (isolated molecules, atoms numbered as in the SMILES, hydrogens last)

**COCCCC[N+](=O)[O-]**

{"bond": "C1-O2", "length_angstrom": 1.409}
{"bond": "O2-C3", "length_angstrom": 1.413}
{"bond": "C3-C4", "length_angstrom": 1.515}
{"bond": "C4-C5", "length_angstrom": 1.525}
{"bond": "C5-C6", "length_angstrom": 1.519}
{"bond": "C6-N7", "length_angstrom": 1.494}
{"bond": "N7=O8", "length_angstrom": 1.223}
{"bond": "N7-O9", "length_angstrom": 1.221}

{"angle": "C1-O2-C3", "value_degrees": 111.4}
{"angle": "O2-C3-C4", "value_degrees": 108.6}
{"angle": "C3-C4-C5", "value_degrees": 113.6}
{"angle": "C4-C5-C6", "value_degrees": 113.9}
{"angle": "C5-C6-N7", "value_degrees": 109.7}
{"angle": "C6-N7-O8", "value_degrees": 117.9}
{"angle": "C6-N7-O9", "value_degrees": 117.0}
{"angle": "O8-N7-O9", "value_degrees": 125.1}

**C/C=C/CC(=O)OC**

{"bond": "C1-C2", "length_angstrom": 1.495}
{"bond": "C2=C3", "length_angstrom": 1.332}
{"bond": "C3-C4", "length_angstrom": 1.495}
{"bond": "C4-C5", "length_angstrom": 1.508}
{"bond": "C5=O6", "length_angstrom": 1.204}
{"bond": "C5-O7", "length_angstrom": 1.344}
{"bond": "O7-C8", "length_angstrom": 1.432}

{"angle": "C1-C2-C3", "value_degrees": 124.5}
{"angle": "C2-C3-C4", "value_degrees": 123.4}
{"angle": "C3-C4-C5", "value_degrees": 112.6}
{"angle": "C4-C5-O6", "value_degrees": 125.6}
{"angle": "C4-C5-O7", "value_degrees": 111.0}
{"angle": "O6-C5-O7", "value_degrees": 123.4}
{"angle": "C5-O7-C8", "value_degrees": 114.3}

**O[C@H](C1CCCCCC1)[C@H]1CCCNC1**

{"bond": "O1-C2", "length_angstrom": 1.429}
{"bond": "C2-C3", "length_angstrom": 1.533}
{"bond": "C3-C4", "length_angstrom": 1.532}
{"bond": "C4-C5", "length_angstrom": 1.532}
{"bond": "C5-C6", "length_angstrom": 1.528}
{"bond": "C6-C7", "length_angstrom": 1.530}
{"bond": "C7-C8", "length_angstrom": 1.529}
{"bond": "C8-C9", "length_angstrom": 1.528}
{"bond": "C2-C10", "length_angstrom": 1.533}
{"bond": "C10-C11", "length_angstrom": 1.530}
{"bond": "C11-C12", "length_angstrom": 1.525}
{"bond": "C12-C13", "length_angstrom": 1.525}
{"bond": "C13-N14", "length_angstrom": 1.458}
{"bond": "N14-C15", "length_angstrom": 1.461}
{"bond": "C9-C3", "length_angstrom": 1.531}
{"bond": "C15-C10", "length_angstrom": 1.531}

{"angle": "O1-C2-C3", "value_degrees": 105.9}
{"angle": "O1-C2-C10", "value_degrees": 110.8}
{"angle": "C3-C2-C10", "value_degrees": 115.7}
{"angle": "C2-C3-C4", "value_degrees": 111.9}
{"angle": "C2-C3-C9", "value_degrees": 108.5}
{"angle": "C4-C3-C9", "value_degrees": 113.8}
{"angle": "C3-C4-C5", "value_degrees": 113.3}
{"angle": "C4-C5-C6", "value_degrees": 115.7}
{"angle": "C5-C6-C7", "value_degrees": 115.1}
{"angle": "C6-C7-C8", "value_degrees": 114.9}
{"angle": "C7-C8-C9", "value_degrees": 113.7}
{"angle": "C8-C9-C3", "value_degrees": 117.2}
{"angle": "C2-C10-C11", "value_degrees": 111.4}
{"angle": "C2-C10-C15", "value_degrees": 113.2}

**O[C@H](C1CCCCCC1)[C@@H]1CCCNC1**

{"bond": "O1-C2", "length_angstrom": 1.428}
{"bond": "C2-C3", "length_angstrom": 1.537}
{"bond": "C3-C4", "length_angstrom": 1.533}
{"bond": "C4-C5", "length_angstrom": 1.530}
{"bond": "C5-C6", "length_angstrom": 1.530}
{"bond": "C6-C7", "length_angstrom": 1.531}
{"bond": "C7-C8", "length_angstrom": 1.530}
{"bond": "C8-C9", "length_angstrom": 1.533}
{"bond": "C2-C10", "length_angstrom": 1.531}
{"bond": "C10-C11", "length_angstrom": 1.528}
{"bond": "C11-C12", "length_angstrom": 1.526}
{"bond": "C12-C13", "length_angstrom": 1.526}
{"bond": "C13-N14", "length_angstrom": 1.459}
{"bond": "N14-C15", "length_angstrom": 1.459}
{"bond": "C9-C3", "length_angstrom": 1.535}
{"bond": "C15-C10", "length_angstrom": 1.531}

{"angle": "O1-C2-C3", "value_degrees": 110.1}
{"angle": "O1-C2-C10", "value_degrees": 110.9}
{"angle": "C3-C2-C10", "value_degrees": 114.9}
{"angle": "C2-C3-C4", "value_degrees": 110.6}
{"angle": "C2-C3-C9", "value_degrees": 113.5}
{"angle": "C4-C3-C9", "value_degrees": 113.4}
{"angle": "C3-C4-C5", "value_degrees": 116.6}
{"angle": "C4-C5-C6", "value_degrees": 113.4}
{"angle": "C5-C6-C7", "value_degrees": 115.3}
{"angle": "C6-C7-C8", "value_degrees": 115.3}
{"angle": "C7-C8-C9", "value_degrees": 114.9}
{"angle": "C8-C9-C3", "value_degrees": 114.8}
{"angle": "C2-C10-C11", "value_degrees": 113.5}
{"angle": "C2-C10-C15", "value_degrees": 110.7}

**OCC[C@H](Cc1ccccc1)c1ccccc1**

{"bond": "O1-C2", "length_angstrom": 1.417}
{"bond": "C2-C3", "length_angstrom": 1.522}
{"bond": "C3-C4", "length_angstrom": 1.531}
{"bond": "C4-C5", "length_angstrom": 1.540}
{"bond": "C5-C6", "length_angstrom": 1.503}
{"bond": "C6:C7", "length_angstrom": 1.394}
{"bond": "C7:C8", "length_angstrom": 1.391}
{"bond": "C8:C9", "length_angstrom": 1.390}
{"bond": "C9:C10", "length_angstrom": 1.391}
{"bond": "C10:C11", "length_angstrom": 1.390}
{"bond": "C4-C12", "length_angstrom": 1.511}
{"bond": "C12:C13", "length_angstrom": 1.398}
{"bond": "C13:C14", "length_angstrom": 1.389}
{"bond": "C14:C15", "length_angstrom": 1.393}
{"bond": "C15:C16", "length_angstrom": 1.389}
{"bond": "C16:C17", "length_angstrom": 1.393}
{"bond": "C11:C6", "length_angstrom": 1.395}
{"bond": "C17:C12", "length_angstrom": 1.394}

{"angle": "O1-C2-C3", "value_degrees": 114.2}
{"angle": "C2-C3-C4", "value_degrees": 114.5}
{"angle": "C3-C4-C5", "value_degrees": 110.5}
{"angle": "C3-C4-C12", "value_degrees": 113.6}
{"angle": "C5-C4-C12", "value_degrees": 110.5}
{"angle": "C4-C5-C6", "value_degrees": 112.3}
{"angle": "C5-C6-C7", "value_degrees": 121.2}
{"angle": "C5-C6-C11", "value_degrees": 120.2}
{"angle": "C7-C6-C11", "value_degrees": 118.5}
{"angle": "C6-C7-C8", "value_degrees": 120.8}
{"angle": "C7-C8-C9", "value_degrees": 120.1}
{"angle": "C8-C9-C10", "value_degrees": 119.6}
{"angle": "C9-C10-C11", "value_degrees": 120.0}
{"angle": "C10-C11-C6", "value_degrees": 120.9}